Calculated geometry (isolated molecules, Å, at the energy minimum):

Fc1ccnc(/N=C\c2cccc3ncccc23)n1, C14H9FN4

Rotational constants (GHz): 0.624, 0.336, 0.273

28
C14H9FN4
C 0.8493 -1.6311 2.8228
C 0.1706 -2.4255 1.9372
H 0.8934 -1.8953 3.8695
H 1.2893 0.1887 -1.6960
C 0.1297 -2.0911 0.5626
C 1.4893 -0.4573 2.3760
C -2.0101 2.1257 0.2717
H 3.0596 1.3830 1.0413
H -1.0675 -3.3500 -2.1951
C 0.7736 -0.6691 -1.2890
N -0.0773 2.3364 -1.6216
C 0.1151 -1.5392 -2.1149
H 0.0927 -1.3840 -3.1837
C -1.3414 2.3682 -1.9452
F -1.6093 2.5071 -3.2375
C 0.1695 2.1663 -0.3146
C 2.0421 1.2233 0.6913
C -2.3945 2.2721 -1.0482
H -3.4229 2.3162 -1.3652
H -0.3341 -3.3287 2.2483
H 2.0085 0.1722 3.0869
N 1.5183 2.1916 0.0495
H -2.7497 2.0478 1.0571
C 1.4259 -0.0736 1.0564
C 0.7747 -0.9127 0.1057
N -0.7314 2.0648 0.6586
N -0.5287 -2.9462 -0.2714
C -0.5348 -2.6596 -1.5523

Fc1ccncc1/C=C/C1CCCCCC1, C14H18FN

Rotational constants (GHz): 1.526, 0.194, 0.189

34
C14H18FN
C 2.9891 0.2245 4.2615
H 0.5138 -1.3505 -1.8434
H -1.1427 2.3622 -3.0694
F 2.9782 0.0943 1.9336
C -0.7912 0.3657 -3.7751
H 1.4474 -0.0214 0.3075
H 2.7745 0.3503 6.3929
H 0.2974 0.2781 -3.7293
H -2.5138 -1.1738 -1.8379
C -0.3906 1.2566 -1.4147
H -2.2923 1.2011 -2.4511
C -1.4248 -1.0244 -3.6942
H -1.7708 -2.6586 -2.3616
C -1.2336 1.3445 -2.6863
C 2.2852 0.1723 3.0764
C -0.4452 -1.3206 -1.3165
C 0.8937 0.2008 3.0511
N 0.9282 0.3363 5.4816
C -0.5799 0.0044 -0.5512
H 4.0682 0.2015 4.2552
H -0.5940 2.1248 -0.7838
H -1.5904 0.0313 -0.1279
H -0.4131 -2.1219 -0.5760
H -2.4050 -0.9995 -4.1754
H 0.6647 1.3260 -1.6999
H -0.8164 -1.7160 -4.2812
H -0.7912 0.3112 4.3633
C 2.2622 0.3063 5.4414
C 0.4012 0.0430 0.5804
C -1.6030 -1.5836 -2.2818
C 0.0393 0.1529 1.8656
C 0.2913 0.2846 4.3149
H -1.0148 0.7842 -4.7577
H -1.0218 0.2137 2.0892

Fc1ccncc1/C=C\C1CCCCCC1, C14H18FN

Rotational constants (GHz): 0.942, 0.294, 0.259

34
C14H18FN
C -0.5492 -1.4340 1.1127
H 0.5823 0.7049 2.7720
H -1.6923 -1.8120 -0.6741
H 0.4015 -1.8371 -1.7340
H 3.4255 -2.0137 0.1909
H 2.1523 -3.6303 -0.9848
F -0.0730 4.5978 0.4010
C -1.7581 1.5837 -0.5696
H -0.3906 2.7819 2.2735
C -0.8004 3.7150 -0.2928
C 0.4419 -0.2910 0.8202
C 1.8954 -0.7593 0.9812
H -1.4720 -1.0202 1.5248
H -2.5655 3.4080 -3.1258
N -2.3175 1.9138 -1.7334
H 2.5041 -1.1722 -1.0340
H -0.0679 -3.5117 -1.6368
C -2.1086 3.1551 -2.1785
C 2.4127 -1.7148 -0.0884
H -1.3608 -3.2289 0.2898
C -0.3659 2.0318 1.4931
H -1.9675 0.5850 -0.2092
C -0.9134 -2.3076 -0.0898
C 0.2100 0.8525 1.7621
H 2.5467 0.1179 0.9980
H -1.2193 5.1043 -1.8694
C 0.2401 -2.6582 -1.0309
C -1.3632 4.1040 -1.4909
C 1.5719 -2.9644 -0.3442
H 0.2946 0.0619 -0.2041
C -0.9597 2.4294 0.2096
H 1.9847 -1.2297 1.9660
H 1.4036 -3.5088 0.5899
H -0.1223 -2.0530 1.9059

Fc1ccncc1/C=N/c1c(C(F)(F)F)ccc2c1OCCCC2, C17H14F4N2O

Rotational constants (GHz): 0.293, 0.176, 0.122

38
C17H14F4N2O
C -3.7134 1.7880 0.0325
C -2.2411 2.6834 1.6540
C -4.5564 2.8633 0.2343
F -4.0546 0.8516 -0.8591
C 0.7933 -1.4089 2.0142
C 2.1416 -2.7059 0.5049
C 0.3260 -1.1045 3.4100
C -1.6250 0.5258 0.5330
H 1.3055 -2.4972 -2.6003
O 0.3145 -0.1692 -1.3908
H 3.7125 -0.7535 -1.9380
H -5.4802 2.9531 -0.3159
C -2.5251 1.6631 0.7365
H 1.9582 1.0668 -1.1857
F -1.0085 -1.1490 3.5164
C 1.2916 0.7059 -1.9736
H -1.9321 -0.2300 -0.1879
F 0.7145 0.1065 3.8213
H 2.0423 -3.0308 2.6246
H 2.6835 0.8030 -3.5705
H 2.7956 -3.1492 -1.9358
C 2.0690 0.0391 -3.0881
N -3.0243 3.7340 1.8752
H 3.4787 -1.5126 -3.5014
H -4.7848 4.6695 1.3635
H 1.3562 -0.3177 -3.8350
C -4.1596 3.8083 1.1694
C 0.3135 -0.6437 0.9418
C 2.1702 -2.2575 -1.9756
N -0.5394 0.4395 1.1970
C 2.9507 -1.1162 -2.6329
H 0.7248 1.5513 -2.3594
C 1.6932 -2.4394 1.7927
F 0.8130 -1.9863 4.2929
C 1.6986 -1.9565 -0.5797
H -1.3259 2.6163 2.2269
H 2.8407 -3.5141 0.3379
C 0.7826 -0.9262 -0.3494

Fc1ccnnn1, C3H2FN3

Rotational constants (GHz): 6.332, 2.784, 1.934

9
C3H2FN3
F 1.9037 0.0042 -1.4719
C -1.0405 -0.3540 0.4459
H -1.9532 -0.9141 0.5853
N 1.1543 1.1596 0.2825
N 0.2377 1.3864 1.2224
C -0.1426 -0.6542 -0.5527
C 0.9597 0.1771 -0.5647
N -0.8452 0.6516 1.3136
H -0.2740 -1.4565 -1.2604

Fc1ccoc1S[C@H]1CC[C@H]1OC(F)(F)F, C9H8F4O2S

Rotational constants (GHz): 0.749, 0.397, 0.329

24
C9H8F4O2S
H -0.4333 -1.5971 2.2835
H 2.5906 -0.9649 -0.0422
C 0.9405 -0.1623 1.2393
S -1.8271 -0.7137 0.6671
F 0.0365 3.1278 1.8390
H 0.1401 -2.5911 -0.4454
F 1.6228 2.0632 2.8313
H -0.9803 1.8510 -3.5107
O 0.6170 1.2082 1.0405
C -1.3926 1.1254 -1.4281
F -1.5392 2.2486 -0.7484
F -0.3973 1.3721 3.0173
C 1.5108 -0.8568 0.0058
C 0.6612 -2.0994 0.3697
C 0.4687 1.9261 2.1616
C -1.4780 -0.1342 -0.9180
O -1.2728 -1.0204 -1.9534
H 1.2216 -2.8348 0.9439
C -1.1115 1.0414 -2.8166
C -0.2057 -1.2065 1.2927
H -0.8618 -0.8511 -3.9674
C -1.0467 -0.2906 -3.0698
H 1.5893 -0.2645 2.1091
H 1.1473 -0.3766 -0.9009